Computed positions (pm) and forces (nN, ±0.014), distorted molecules. Atoms in the order of the SMILES, hydrogens last

C=C(CO/C=C\Cl)c1ccc([N+](=O)[O-])cc1

Energy above the relaxed shape: 25 zJ

C1: at (268.3, 28.2, 111.5); force (-0.007, 0.025, -0.001)
C2: at (178.1, -21.2, 26.0); force (-0.014, 0.050, 0.013)
C3: at (201.4, -155.4, -38.0); force (-0.007, -0.049, 0.034)
O4: at (84.8, -237.2, -35.6); force (0.007, -0.008, -0.017)
C5: at (43.8, -269.7, 89.3); force (0.039, 0.013, 0.003)
C6: at (-84.4, -286.2, 120.8); force (0.014, 0.012, -0.015)
Cl7: at (-211.4, -259.8, 8.3); force (-0.028, -0.004, -0.014)
C8: at (55.0, 52.0, -10.9); force (0.030, -0.032, -0.037)
C9: at (-5.3, 139.7, 79.9); force (0.030, -0.014, 0.017)
C10: at (-119.9, 209.8, 46.3); force (-0.047, 0.052, 0.039)
C11: at (-174.8, 190.4, -79.5); force (0.059, 0.013, 0.121)
N12: at (-296.7, 263.5, -115.7); force (0.014, 0.034, 0.078)
O13: at (-343.1, 340.8, -33.0); force (0.015, -0.038, -0.042)
O14: at (-344.4, 242.9, -226.3); force (0.024, -0.028, -0.032)
C15: at (-119.2, 103.1, -171.4); force (2.588, 0.757, 5.409)
C16: at (-4.6, 33.5, -136.0); force (0.009, 0.073, 0.136)
H17: at (355.9, -29.0, 138.8); force (0.006, -0.002, 0.006)
H18: at (258.6, 127.2, 153.7); force (0.011, -0.024, -0.005)
H19: at (284.4, -206.1, 12.0); force (-0.012, 0.008, -0.013)
H20: at (226.3, -145.3, -143.4); force (0.001, 0.002, -0.014)
H21: at (120.8, -285.3, 164.1); force (-0.003, -0.001, 0.001)
H22: at (-114.5, -318.3, 218.9); force (-0.016, -0.018, 0.031)
H23: at (36.7, 151.2, 178.8); force (-0.013, 0.002, -0.014)
H24: at (-167.7, 277.2, 115.7); force (0.010, -0.009, -0.005)
H25: at (-162.2, 91.0, -260.0); force (-2.707, -0.801, -5.655)
H26: at (37.9, -36.3, -206.6); force (-0.005, -0.011, -0.023)

O=P(O)(O)O/C=C/OC(F)(F)F

Energy above the relaxed shape: 404 zJ

O1: at (162.7, -223.4, -153.2); force (0.267, 0.457, 0.468)
P2: at (32.3, -168.7, -186.8); force (5.271, -4.801, -8.511)
O3: at (30.2, -57.4, -297.8); force (0.970, 0.344, -0.641)
O4: at (-76.2, -270.1, -237.8); force (0.056, -3.502, -3.246)
O5: at (-66.2, -122.0, -93.7); force (-2.749, 11.062, 16.304)
C6: at (27.1, -19.1, 19.9); force (-2.652, -1.872, -2.309)
C7: at (-31.7, 87.2, 72.5); force (-0.745, -0.530, -0.757)
O8: at (42.3, 167.3, 158.0); force (0.135, -0.593, -0.607)
C9: at (-26.8, 219.5, 261.5); force (-0.459, 0.337, 0.573)
F10: at (-127.8, 296.5, 220.3); force (0.127, -0.106, -0.046)
F11: at (-79.0, 125.3, 339.7); force (0.110, 0.035, -0.163)
F12: at (56.1, 292.9, 332.4); force (-0.002, -0.102, -0.143)
H13: at (106.5, -63.6, -355.9); force (-0.048, 0.100, -0.013)
H14: at (-66.8, -356.6, -196.9); force (-0.003, 0.043, -0.244)
H15: at (128.3, -49.9, 42.0); force (-0.246, -0.916, -0.729)
H16: at (-132.5, 118.3, 50.0); force (-0.036, 0.046, 0.062)

C=C[C@H](Br)OC(=O)CN(C)C

Energy above the relaxed shape: 47 zJ

C1: at (-276.9, -43.8, 280.7); force (0.018, 0.008, 0.004)
C2: at (-195.2, -148.0, 267.9); force (0.027, 0.002, -0.003)
C3: at (-73.2, -148.6, 183.3); force (-0.031, -0.027, -0.084)
Br4: at (83.0, -185.0, 298.2); force (0.004, 0.003, -0.006)
O5: at (-56.1, -25.5, 119.6); force (-0.069, 0.274, -0.230)
C6: at (17.5, -27.0, 4.3); force (1.233, -0.889, 0.413)
O7: at (60.0, -127.3, -45.4); force (-0.288, -0.599, -0.167)
C8: at (44.3, 110.8, -45.4); force (-7.505, 2.580, -0.260)
N9: at (105.3, 132.0, -169.8); force (1.838, -0.415, -0.628)
C10: at (37.6, 73.5, -284.2); force (-0.111, -0.105, 0.113)
C11: at (245.3, 93.4, -162.5); force (0.527, 0.101, -0.637)
H12: at (-257.7, 49.4, 229.7); force (-0.010, -0.008, -0.004)
H13: at (-364.5, -50.5, 343.3); force (-0.011, 0.003, -0.001)
H14: at (-214.0, -240.9, 320.0); force (-0.001, 0.004, 0.002)
H15: at (-70.7, -229.8, 111.2); force (0.015, 0.021, 0.015)
H16: at (84.8, 170.5, 33.2); force (1.119, 0.461, 0.870)
H17: at (-65.8, 157.8, -54.8); force (3.173, -1.474, 0.502)
H18: at (35.8, -36.1, -282.2); force (0.006, 0.044, 0.005)
H19: at (-64.9, 110.2, -288.1); force (-0.028, 0.012, 0.046)
H20: at (88.3, 105.5, -375.1); force (0.025, 0.026, 0.071)
H21: at (292.2, 144.4, -78.5); force (-0.016, -0.002, -0.020)
H22: at (259.8, -14.5, -150.8); force (-0.021, 0.007, -0.001)
H23: at (295.2, 125.5, -253.8); force (0.105, -0.025, 0.001)

NC(=O)CCON=O

Energy above the relaxed shape: 50 zJ

N1: at (-15.5, -100.4, -157.9); force (0.025, 0.037, 0.028)
C2: at (-9.0, 35.1, -159.7); force (-0.175, -0.211, 0.108)
O3: at (-27.9, 100.3, -260.5); force (0.057, 0.030, 0.101)
C4: at (26.1, 101.4, -27.6); force (1.822, 0.266, -0.460)
C5: at (-41.3, 52.5, 95.0); force (-8.251, -0.671, -2.119)
O6: at (-16.7, -82.5, 128.3); force (1.243, -0.055, 0.478)
N7: at (78.2, -80.4, 235.3); force (0.337, -0.695, 0.106)
O8: at (113.0, -188.6, 262.2); force (0.044, -0.026, 0.202)
H9: at (-40.3, -147.3, -243.0); force (0.002, -0.003, -0.007)
H10: at (-5.1, -152.6, -72.8); force (-0.023, 0.012, -0.035)
H11: at (132.9, 88.1, -8.8); force (0.339, 0.218, -0.551)
H12: at (7.9, 207.8, -41.1); force (-0.053, -0.038, 0.129)
H13: at (-159.0, 50.7, 73.4); force (3.657, 0.310, 0.687)
H14: at (-32.7, 116.0, 179.2); force (0.978, 0.828, 1.334)

N#CCO/C=C\CCl

Energy above the relaxed shape: 156 zJ

N1: at (129.5, -292.5, -197.1); force (0.027, -0.003, -0.003)
C2: at (39.1, -234.1, -155.0); force (-0.036, 0.019, -0.005)
C3: at (-75.5, -157.8, -102.5); force (-0.021, -0.031, -0.027)
O4: at (-38.5, -71.9, 2.8); force (0.051, 0.088, -0.044)
C5: at (43.5, 31.3, -34.5); force (-0.453, -0.232, 0.577)
C6: at (63.2, 136.3, 44.8); force (2.625, 1.846, -2.819)
C7: at (8.1, 170.8, 170.9); force (-8.119, -8.972, 2.869)
Cl8: at (-121.8, 288.1, 171.0); force (-0.206, 1.581, -0.319)
H9: at (-121.5, -102.6, -184.6); force (0.015, -0.006, 0.006)
H10: at (-148.5, -227.2, -61.9); force (0.013, 0.010, 0.009)
H11: at (93.2, 20.3, -130.0); force (0.043, 0.074, 0.077)
H12: at (130.3, 213.5, 10.3); force (0.448, -0.245, -1.068)
H13: at (67.9, 179.5, 254.4); force (2.651, 1.450, 2.042)
H14: at (-58.0, 64.3, 205.6); force (2.960, 4.422, -1.292)

CC/C=C/[C@H](O)[N+](=O)[O-]

Energy above the relaxed shape: 180 zJ

C1: at (58.0, 5.6, 258.6); force (4.007, 2.172, -5.469)
C2: at (64.4, -112.5, 164.8); force (6.526, 2.738, -4.561)
C3: at (16.1, -93.6, 17.5); force (-0.645, 2.001, 3.756)
C4: at (-40.6, 17.2, -30.8); force (-0.805, 2.327, 2.675)
C5: at (-101.0, 31.0, -168.1); force (-1.516, -4.697, 0.075)
O6: at (-75.9, -88.1, -249.5); force (-0.999, 3.818, 2.154)
N7: at (-40.6, 151.3, -229.5); force (-2.105, -2.137, 1.250)
O8: at (-88.0, 254.4, -194.4); force (-1.257, 3.683, 0.824)
O9: at (51.8, 134.1, -301.2); force (3.805, -0.297, -2.961)
H10: at (-36.1, 41.0, 265.6); force (-5.470, 1.261, 1.407)
H11: at (106.9, 96.0, 206.9); force (-0.279, -2.106, 1.168)
H12: at (105.5, -6.7, 350.5); force (0.911, -0.746, 2.303)
H13: at (180.7, -137.1, 148.1); force (-3.686, 0.457, 0.810)
H14: at (25.1, -198.0, 204.9); force (-1.962, -3.532, 1.484)
H15: at (23.2, -178.4, -42.5); force (0.273, -2.061, -1.552)
H16: at (-56.0, 106.8, 39.8); force (0.422, -2.172, -2.120)
H17: at (-210.9, 44.9, -165.6); force (1.212, 0.218, 0.041)
H18: at (13.8, -65.5, -271.9); force (1.570, -0.929, -1.283)